Proton affinities, calculated (gas phase, 298.15 K, ±0.02 eV):

**COc1ccncn1**

ion formed: atom, proton affinity (eV)
- COc1cc[nH+]cn1: N, 9.590
- COc1ccnc[nH+]1: N, 9.285
- C[OH+]c1ccncn1: O, 7.645

**COc1ncccn1**

- COc1nccc[nH+]1: N, 9.525
- C[OH+]c1ncccn1: O, 8.065

**CP(C)c1ccncn1**

- C[PH+](C)c1ccncn1: P, 9.659
- CP(C)c1ccnc[nH+]1: N, 9.493
- CP(C)c1cc[nH+]cn1: N, 9.374

**CP(C)c1ncccn1**

- C[PH+](C)c1ncccn1: P, 9.868
- CP(C)c1nccc[nH+]1: N, 9.560